Computed reaction energies (isolated molecules, 298.15 K, ±0.03 to 0.06 eV)

reaction,ΔH (eV),ΔG (eV)
BrCC=NCc1ccccc1 + [H][H] = BrCCNCc1ccccc1,-0.998,-0.600
COC(=O)C1CCN([N+](=O)[O-])C1 + ClCl = COC(=O)C1CC(Cl)N([N+](=O)[O-])C1 + Cl,-1.318,-1.299
CCCC(C)c1ccc(NC(CCOCCO)C2CCC2)nn1 + O[N+](=O)[O-] = CCCC(C)c1nnc(NC(CCOCCO)C2CCC2)cc1[N+](=O)[O-] + O,-1.059,-1.015